Reaction enthalpies from bond strengths, computed (isolated molecules, 298.15 K, bond dissociation enthalpies in kJ/mol, from a machine-learned potential, ±2 kJ/mol)

O=C(CS)OCS + hydrogen peroxide (OO) → OOCS + O=C(O)CS: ΔH -17.9 kJ/mol
  broken: O-C in O=C(CS)OCS 411.9, O-O in hydrogen peroxide (OO) 209.5
  formed: O-O in OOCS 187.2, C-O in O=C(O)CS 452.1